Bond dissociation enthalpy by substituent, computed (gas phase, 298.15 K, ±1.8 kJ/mol):

| substituent | molecule | product | bond dissociation enthalpy (kJ/mol) |
| --- | --- | --- | --- |
| formyl | CCCC(C)C=O | CCC[C](C)C=O + [H] | 359 |
| methoxy | CCCC(C)OC | CCC[C](C)OC + [H] | 398 |
| chloro | CCCC(C)Cl | CCC[C](C)Cl + [H] | 403 |
| ethyl | CCCC(C)CC | CCC[C](C)CC + [H] | 405 |
| methoxycarbonyl | CCCC(C)C(=O)OC | CCC[C](C)C(=O)OC + [H] | 379 |
| nitro | CCCC(C)[N+](=O)[O-] | CCC[C](C)[N+](=O)[O-] + [H] | 393 |
| fluoro | CCCC(C)F | CCC[C](C)F + [H] | 411 |
| carbamoyl | CCCC(C)C(N)=O | CCC[C](C)C(N)=O + [H] | 384 |
| aminomethyl | CCCC(C)CN | CCC[C](C)CN + [H] | 405 |
| cyclopropyl | CCCC(C)C1CC1 | CCC[C](C)C1CC1 + [H] | 400 |
| mercapto | CCCC(C)S | CCC[C](C)S + [H] | 389 |
| bromo | CCCC(C)Br | CCC[C](C)Br + [H] | 407 |
| methylsulfonyl | CCCC(C)S(C)(=O)=O | CCC[C](C)S(C)(=O)=O + [H] | 403 |
| hydroxymethyl | CCCC(C)CO | CCC[C](C)CO + [H] | 405 |
| trifluoromethyl | CCCC(C)C(F)(F)F | CCC[C](C)C(F)(F)F + [H] | 413 |
| hydroxy | CCCC(C)O | CCC[C](C)O + [H] | 394 |
| methyl | CCCC(C)C | CCC[C](C)C + [H] | 405 |
| acetyl | CCCC(C)C(C)=O | CCC[C](C)C(C)=O + [H] | 370 |
| phenyl | CCCC(C)c1ccccc1 | CCC[C](C)c1ccccc1 + [H] | 365 |
| vinyl | C=CC(C)CCC | C=C[C](C)CCC + [H] | 348 |